Distorted molecules, computed positions (pm) and forces (nN, ±0.014). Atoms in the order of the SMILES, hydrogens last

**c1ccc([C@@H]2O[C@H]2c2ccncc2)cc1**

Energy above the relaxed shape: 95 zJ

| atom | x (pm) | y (pm) | z (pm) | Fx (nN) | Fy (nN) | Fz (nN) |
| --- | --- | --- | --- | --- | --- | --- |
| C1 | -366.9 | -135.0 | -198.2 | -2.946 | 1.867 | 0.557 |
| C2 | -361.3 | -3.2 | -146.6 | -1.695 | -1.815 | -1.363 |
| C3 | -240.5 | 48.1 | -111.1 | 2.980 | 2.168 | 0.960 |
| C4 | -119.3 | -25.8 | -120.5 | -6.390 | -3.585 | -1.647 |
| C5 | 1.7 | 29.8 | -79.6 | 4.734 | 0.929 | 2.808 |
| O6 | 120.3 | -36.3 | -118.6 | 0.942 | -0.179 | 0.107 |
| C7 | 93.0 | -40.4 | 21.4 | -1.649 | 0.125 | -1.396 |
| C8 | 180.3 | 33.0 | 112.7 | 0.944 | 1.162 | 0.914 |
| C9 | 267.0 | 132.9 | 66.3 | -0.799 | -1.462 | -1.676 |
| C10 | 349.9 | 197.7 | 153.3 | 0.780 | 1.306 | 2.924 |
| N11 | 349.1 | 174.5 | 287.2 | -0.007 | -0.361 | -1.969 |
| C12 | 265.4 | 77.4 | 327.3 | 2.592 | 2.773 | 6.513 |
| C13 | 180.0 | 9.2 | 251.9 | -3.742 | -3.859 | -3.875 |
| C14 | -130.6 | -160.9 | -165.3 | -0.071 | 3.729 | 0.773 |
| C15 | -253.1 | -209.8 | -204.2 | -0.027 | -2.401 | -0.872 |
| H16 | -465.4 | -175.2 | -230.7 | 1.561 | 0.403 | 0.430 |
| H17 | -452.8 | 56.0 | -141.9 | 0.590 | -0.193 | 0.119 |
| H18 | -232.9 | 153.0 | -75.7 | -0.201 | -1.218 | -0.361 |
| H19 | 11.7 | 136.9 | -76.3 | -0.158 | 0.623 | -0.167 |
| H20 | 56.6 | -136.4 | 56.0 | -0.023 | -0.106 | 0.012 |
| H21 | 274.4 | 151.6 | -40.2 | -0.162 | 0.052 | 0.130 |
| H22 | 417.5 | 277.8 | 121.9 | -0.375 | -0.659 | -0.100 |
| H23 | 266.0 | 63.4 | 440.3 | -0.013 | -0.026 | -2.545 |
| H24 | 112.2 | -70.4 | 292.2 | 1.263 | 1.484 | -0.371 |
| H25 | -42.7 | -217.4 | -174.9 | 1.523 | -1.200 | -0.125 |
| H26 | -261.8 | -311.6 | -242.7 | 0.347 | 0.447 | 0.217 |

Bond to hydrogen, length, relaxed length, force on H away from its neighbour:
C1–H16 111.2 108.1 -1.653
C2–H17 109.1 108.0 -0.595
C3–H18 111.0 108.3 -1.280
C5–H19 107.6 108.5 0.600
C7–H20 108.3 108.5 0.105
C9–H21 108.4 108.1 -0.130
C10–H22 109.4 108.1 -0.685
C12–H23 113.9 108.2 -2.523
C13–H24 112.1 108.2 -1.952
C14–H25 104.9 108.1 1.933
C15–H26 109.2 108.1 -0.521

**OB(O)c1ncccc1[C@@H]1CO1**

Energy above the relaxed shape: 593 zJ

| atom | x (pm) | y (pm) | z (pm) | Fx (nN) | Fy (nN) | Fz (nN) |
| --- | --- | --- | --- | --- | --- | --- |
| O1 | 108.7 | -271.8 | 167.3 | 0.052 | -0.335 | 0.317 |
| B2 | 21.8 | -171.6 | 140.5 | 1.232 | -1.243 | 0.048 |
| O3 | -86.6 | -150.6 | 219.6 | -0.147 | 0.097 | 0.050 |
| C4 | 49.9 | -82.2 | 12.7 | 1.911 | -8.834 | 7.321 |
| N5 | 156.9 | -127.0 | -56.5 | 1.903 | 0.988 | -3.294 |
| C6 | 193.0 | -63.7 | -167.9 | 0.226 | -2.185 | 2.231 |
| C7 | 125.0 | 46.7 | -217.4 | -2.918 | 2.053 | 0.928 |
| C8 | 15.7 | 94.0 | -146.4 | 0.324 | -2.653 | 2.983 |
| C9 | -34.5 | 11.1 | 6.4 | 7.261 | 9.551 | -18.478 |
| C10 | -137.9 | 80.0 | 51.9 | -8.212 | 0.929 | 6.890 |
| C11 | -180.5 | 219.8 | 48.7 | 1.147 | 0.146 | -0.566 |
| O12 | -105.1 | 169.6 | 159.0 | -0.749 | 1.063 | 0.831 |
| H13 | 176.5 | -271.5 | 98.3 | -0.073 | 0.035 | 0.033 |
| H14 | -89.0 | -212.7 | 292.7 | -0.006 | 0.020 | -0.007 |
| H15 | 279.3 | -103.4 | -219.9 | 0.010 | -0.048 | 0.075 |
| H16 | 157.1 | 94.1 | -309.0 | -0.012 | 0.066 | -0.104 |
| H17 | -39.7 | 179.5 | -182.7 | -0.216 | -0.025 | 0.139 |
| H18 | -210.7 | 5.3 | 80.6 | -1.660 | 0.588 | 0.649 |
| H19 | -127.8 | 291.2 | -13.3 | 0.019 | 0.006 | 0.038 |
| H20 | -283.7 | 243.7 | 70.9 | -0.094 | -0.218 | -0.081 |

Bond to hydrogen, length, relaxed length, force on H away from its neighbour:
O1–H13 96.7 96.7 -0.075
O3–H14 95.9 95.9 -0.018
C6–H15 108.3 108.3 -0.010
C7–H16 108.0 108.0 0.114
C8–H17 108.2 108.2 0.044
C10–H18 108.2 108.2 0.883
C11–H19 108.3 108.3 -0.009
C11–H20 108.2 108.2 0.025